A molecule relaxed and distorted, calculated positions (Å). Atoms in the order of the SMILES, hydrogens last

## O=C(/C=C\CF)OCC(F)(F)F

Relaxed:
atom	x (Å)	y (Å)	z (Å)
O1	-0.362	-1.091	-0.597
C2	0.050	-0.187	0.090
C3	0.778	-0.331	1.357
C4	1.054	-1.535	1.868
C5	0.690	-2.856	1.272
F6	1.165	-3.857	2.107
O7	-0.115	1.113	-0.236
C8	-0.815	1.317	-1.453
C9	-0.913	2.807	-1.652
F10	-1.574	3.402	-0.660
F11	0.287	3.378	-1.742
F12	-1.570	3.053	-2.790
H13	1.081	0.575	1.860
H14	1.594	-1.597	2.804
H15	1.134	-2.992	0.288
H16	-0.388	-2.972	1.178
H17	-1.816	0.896	-1.404
H18	-0.280	0.878	-2.292

0.229 eV higher:
atom	x (Å)	y (Å)	z (Å)
O1	-0.374	-1.107	-0.609
C2	0.035	-0.168	0.090
C3	0.768	-0.326	1.387
C4	1.059	-1.535	1.857
C5	0.695	-2.885	1.237
F6	1.171	-3.878	2.100
O7	-0.115	1.114	-0.268
C8	-0.829	1.321	-1.466
C9	-0.906	2.790	-1.689
F10	-1.582	3.395	-0.648
F11	0.305	3.373	-1.729
F12	-1.565	3.036	-2.782
H13	1.072	0.584	1.857
H14	1.589	-1.597	2.801
H15	1.157	-2.966	0.298
H16	-0.365	-2.971	1.190
H17	-1.826	0.850	-1.415
H18	-0.296	0.872	-2.299